# Calculated reaction enthalpies from bond strengths (gas phase, 298.15 K, bond dissociation enthalpies in kcal/mol, from a machine-learned potential, ±0.5 kcal/mol)

COC(=O)C(O)C(C)=O + C -> CC + COC(=O)C(O)C=O; broken C-C in COC(=O)C(O)C(C)=O 86.7, C-H in C 104.7; formed C-C in CC 90.0, C-H in COC(=O)C(O)C=O 90.3; ΔH 191.4 - 180.3 = 11.1 kcal/mol

COC(O)C(=O)CO + Br -> O=C(Br)CO + COCO; broken C-C in COC(O)C(=O)CO 83.0, Br-H in Br 87.2; formed C-Br in O=C(Br)CO 69.8, C-H in COCO 96.2; ΔH 170.2 - 166.0 = 4.2 kcal/mol

COC(O)C(C)=O + [H][H] -> COC(O)C=O + C; broken C-C in COC(O)C(C)=O 89.3, H-H in [H][H] 104.1; formed C-H in COC(O)C=O 92.5, C-H in C 104.7; ΔH 193.4 - 197.2 = -3.8 kcal/mol

COCC(O)C(=O)CF + [H][H] -> O=CCF + COCCO; broken C-C in COCC(O)C(=O)CF 80.6, H-H in [H][H] 104.1; formed C-H in O=CCF 90.0, C-H in COCCO 95.1; ΔH 184.7 - 185.1 = -0.4 kcal/mol